## Computed reaction enthalpies from bond strengths (isolated molecules, 298.15 K, bond dissociation enthalpies in kJ/mol, ±1.9 kJ/mol)

OCC(Cl)C(F)F + BrBr (bromine) -> FC(F)C(Cl)Br + OCBr
Broken: C-C in OCC(Cl)C(F)F 365, Br-Br in BrBr (bromine) 192
Formed: C-Br in FC(F)C(Cl)Br 266, C-Br in OCBr 287
ΔH = 557 - 553 = 4 kJ/mol

OCC(Cl)Cl + Cl (hydrogen chloride) -> ClCC(Cl)Cl + O (water)
Broken: C-O in OCC(Cl)Cl 401, Cl-H in Cl (hydrogen chloride) 431
Formed: C-Cl in ClCC(Cl)Cl 347, O-H in O (water) 496
ΔH = 832 - 843 = -11 kJ/mol